## Enthalpies of homolysis (calculated, gas phase, 298.15 K, machine-learned potential, ±2 kJ/mol)

### O=C(Cc1ccc([N+](=O)[O-])cc1)CC(O)Cl

bond: radicals formed, enthalpy of homolysis (kJ/mol)
C-C: O=[C]CC(O)Cl + [CH2]c1ccc([N+](=O)[O-])cc1, 304.9
C-C: [CH2]C(=O)CC(O)Cl + O=[N+]([O-])c1cc[c]cc1, 405.9
C-C: O=[C]Cc1ccc([N+](=O)[O-])cc1 + [CH2]C(O)Cl, 360.3
C-C: [CH2]C(=O)Cc1ccc([N+](=O)[O-])cc1 + O[CH]Cl, 351.3
C-O: O=C(C[CH]Cl)Cc1ccc([N+](=O)[O-])cc1 + hydroxyl radical ([OH]), 411.0
C-Cl: O=C(C[CH]O)Cc1ccc([N+](=O)[O-])cc1 + chlorine atom ([Cl]), 350.3
C-H: O=C([CH]c1ccc([N+](=O)[O-])cc1)CC(O)Cl + hydrogen atom ([H]), 352.2
C-H: O=C(Cc1[c]cc([N+](=O)[O-])cc1)CC(O)Cl + hydrogen atom ([H]), 476.3
C-H: O=C(Cc1c[c]c([N+](=O)[O-])cc1)CC(O)Cl + hydrogen atom ([H]), 484.2
C-H: O=C([CH]C(O)Cl)Cc1ccc([N+](=O)[O-])cc1 + hydrogen atom ([H]), 402.0
C-H: O=C(C[C](O)Cl)Cc1ccc([N+](=O)[O-])cc1 + hydrogen atom ([H]), 402.2
O-H: [O]C(Cl)CC(=O)Cc1ccc([N+](=O)[O-])cc1 + hydrogen atom ([H]), 451.9
C-N: O=C(Cc1cc[c]cc1)CC(O)Cl + O=[N+][O-], 306.2

### CC(=O)Nc1cccc2cc[nH]c12

C-C: methyl radical ([CH3]) + O=[C]Nc1cccc2cc[nH]c12, 374.5
C-N: acetyl radical (C[C]=O) + [NH]c1cccc2cc[nH]c12, 334.5
C-N: CC([NH])=O + [c]1cccc2cc[nH]c12, 473.1
C-H: [CH2]C(=O)Nc1cccc2cc[nH]c12 + hydrogen atom ([H]), 409.5
N-H: CC(=O)[N]c1cccc2cc[nH]c12 + hydrogen atom ([H]), 382.6
C-H: CC(=O)Nc1[c]ccc2cc[nH]c12 + hydrogen atom ([H]), 474.0
C-H: CC(=O)Nc1c[c]cc2cc[nH]c12 + hydrogen atom ([H]), 474.1
C-H: CC(=O)Nc1cc[c]c2cc[nH]c12 + hydrogen atom ([H]), 475.6
C-H: CC(=O)Nc1cccc2[c]c[nH]c12 + hydrogen atom ([H]), 501.7
C-H: CC(=O)Nc1cccc2c[c][nH]c12 + hydrogen atom ([H]), 496.9
N-H: CC(=O)Nc1cccc2c1[N]C=C2 + hydrogen atom ([H]), 378.2

### N#CCc1ccc(C(F)(F)F)[nH]1

C-C: [C]#N + [CH2]c1ccc(C(F)(F)F)[nH]1, 437.1
C-C: [CH2]C#N + FC(F)(F)c1cc[c][nH]1, 428.7
C-C: N#CCc1cc[c][nH]1 + F[C](F)F, 489.6
C-F: N#CCc1ccc([C](F)F)[nH]1 + fluorine atom ([F]), 499.5
C-H: N#C[CH]c1ccc(C(F)(F)F)[nH]1 + hydrogen atom ([H]), 330.9
C-H: N#CCc1[c]cc(C(F)(F)F)[nH]1 + hydrogen atom ([H]), 503.0
C-H: N#CCc1c[c]c(C(F)(F)F)[nH]1 + hydrogen atom ([H]), 505.3
N-H: N#CCC1=CC=C(C(F)(F)F)[N]1 + hydrogen atom ([H]), 395.7

### O=C(O)n1cnnc1

C-O: O=[C]n1cnnc1 + hydroxyl radical ([OH]), 467.3
C-N: O=[C]O + C1=NN=C[N]1, 389.5
O-H: [O]C(=O)n1cnnc1 + hydrogen atom ([H]), 472.4
C-H: O=C(O)n1[c]nnc1 + hydrogen atom ([H]), 500.4